**Computed bonds broken and formed (isolated molecules, 298.15 K, bond dissociation enthalpies in kJ/mol, machine-learned potential, ±2 kJ/mol)**

C=CCC(CC(C)=O)=NO + ClCl -> C=CCC(=NO)C(Cl)C(C)=O + Cl; broken C-H in C=CCC(CC(C)=O)=NO 356.1, Cl-Cl in ClCl 242.0; formed C-Cl in C=CCC(=NO)C(Cl)C(C)=O 272.6, H-Cl in Cl 431.1; ΔH 598.1 - 703.7 = -105.6 kJ/mol

CCc1cc(SC)on1 + ClCl -> CCc1noc(SC)c1Cl + Cl; broken C-H in CCc1cc(SC)on1 507.7, Cl-Cl in ClCl 242.0; formed C-Cl in CCc1noc(SC)c1Cl 427.6, H-Cl in Cl 431.1; ΔH 749.7 - 858.7 = -109.0 kJ/mol

c1ccc(N2CCOC(C3CC3)C2)cc1 + Cl -> ClC1(C2CN(c3ccccc3)CCO2)CC1 + [H][H]; broken C-H in c1ccc(N2CCOC(C3CC3)C2)cc1 451.1, Cl-H in Cl 431.1; formed C-Cl in ClC1(C2CN(c3ccccc3)CCO2)CC1 386.0, H-H in [H][H] 435.4; ΔH 882.2 - 821.4 = 60.8 kJ/mol

ON=CC(F)(F)F + O -> OC=NO + FC(F)F; broken C-C in ON=CC(F)(F)F 417.3, O-H in O 496.4; formed C-O in OC=NO 466.2, C-H in FC(F)F 446.1; ΔH 913.7 - 912.3 = 1.4 kJ/mol